# Reaction enthalpies from bond strengths (calculated, gas phase, 298.15 K, bond dissociation enthalpies in kJ/mol, from a machine-learned potential, ±2 kJ/mol)

COC(=O)C(C)OO + N (ammonia) → NO (hydroxylamine) + COC(=O)C(C)O
Broken: O-O in COC(=O)C(C)OO 203, N-H in N (ammonia) 449
Formed: O-N in NO (hydroxylamine) 266, O-H in COC(=O)C(C)O 461
ΔH = 652 - 727 = -75 kJ/mol